**Reaction enthalpies from bond strengths, calculated (gas phase, 298.15 K, bond dissociation enthalpies in kcal/mol, ±0.6 kcal/mol)**

NCc1ccc2c(O)c[nH]c2c1 + N (ammonia) → NCc1ccc2c(N)c[nH]c2c1 + O (water); broken C-O in NCc1ccc2c(O)c[nH]c2c1 112.6, N-H in N (ammonia) 107.2; formed C-N in NCc1ccc2c(N)c[nH]c2c1 106.3, O-H in O (water) 118.6; ΔH 219.8 - 224.9 = -5.1 kcal/mol